Bonds broken and formed, calculated (gas phase, 298.15 K, bond dissociation enthalpies in kJ/mol, from a machine-learned potential, ±2 kJ/mol)

CCc1cccc(C(=O)NC)c1 + Cl (hydrogen chloride) -> CCCl (chloroethane) + CNC(=O)c1ccccc1; broken C-C in CCc1cccc(C(=O)NC)c1 429.0, Cl-H in Cl (hydrogen chloride) 431.1; formed C-Cl in CCCl (chloroethane) 354.2, C-H in CNC(=O)c1ccccc1 471.9; ΔH 860.1 - 826.1 = 34.0 kJ/mol

OCCC1=NCCO1 + N (ammonia) -> NCC1=NCCO1 + CO (methanol); broken C-C in OCCC1=NCCO1 345.2, N-H in N (ammonia) 448.6; formed C-N in NCC1=NCCO1 327.4, C-H in CO (methanol) 401.6; ΔH 793.8 - 729.0 = 64.8 kJ/mol

C#CC1CCC(=O)C(CC)C1 + BrBr (bromine) -> CCBr (bromoethane) + C#CC1CCC(=O)C(Br)C1; broken C-C in C#CC1CCC(=O)C(CC)C1 338.3, Br-Br in BrBr (bromine) 192.5; formed C-Br in CCBr (bromoethane) 296.5, C-Br in C#CC1CCC(=O)C(Br)C1 257.1; ΔH 530.8 - 553.6 = -22.8 kJ/mol

C=C(C)CC(N)(C#N)OC + N (ammonia) -> N#CN + C=C(C)CC(N)OC; broken C-C in C=C(C)CC(N)(C#N)OC 464.6, N-H in N (ammonia) 448.6; formed C-N in N#CN 489.3, C-H in C=C(C)CC(N)OC 392.9; ΔH 913.2 - 882.2 = 31.0 kJ/mol